Effects of one substituent (calculated, isolated molecules, 298.15 K, from a machine-learned potential, ±1.9 kJ/mol):

Bond dissociation enthalpy:

substituent,molecule,product,bond dissociation enthalpy (kJ/mol)
tert-butyl,CN(CC(C)(C)C)C(=O)CN,[CH3] + CC(C)(C)C[N]C(=O)CN,364
H,CN(C)C(=O)CN,[CH3] + C[N]C(=O)CN,369
isopropyl,CC(C)CN(C)C(=O)CN,CC(C)C[N]C(=O)CN + [CH3],369
phenyl,CN(Cc1ccccc1)C(=O)CN,[CH3] + NCC(=O)[N]Cc1ccccc1,373
methoxycarbonyl,COC(=O)CN(C)C(=O)CN,COC(=O)C[N]C(=O)CN + [CH3],373
mercapto,CN(CS)C(=O)CN,[CH3] + NCC(=O)[N]CS,374
4-aminophenyl,CN(Cc1ccc(N)cc1)C(=O)CN,[CH3] + NCC(=O)[N]Cc1ccc(N)cc1,375
vinyl,C=CCN(C)C(=O)CN,C=CC[N]C(=O)CN + [CH3],375
carboxy,CN(CC(=O)O)C(=O)CN,[CH3] + NCC(=O)[N]CC(=O)O,377
carbamoyl,CN(CC(N)=O)C(=O)CN,[CH3] + NCC(=O)[N]CC(N)=O,378
acetyl,CC(=O)CN(C)C(=O)CN,CC(=O)C[N]C(=O)CN + [CH3],379
cyano,CN(CC#N)C(=O)CN,[CH3] + N#CC[N]C(=O)CN,380

Deprotonation enthalpy:

substituent,molecule,product,deprotonation enthalpy (kJ/mol)
bromo,CC(CBr)CC(N)=O,CC([CH-]C(N)=O)CBr,1523
mercapto,CC(CS)CC(N)=O,CC([CH-]C(N)=O)CS,1539
fluoro,CC(CF)CC(N)=O,CC([CH-]C(N)=O)CF,1542
benzyl,CC(CCc1ccccc1)CC(N)=O,CC([CH-]C(N)=O)CCc1ccccc1,1544
acetoxy,CC(=O)OCC(C)CC(N)=O,CC(=O)OCC(C)[CH-]C(N)=O,1544
phenyl,CC(CC(N)=O)Cc1ccccc1,CC([CH-]C(N)=O)Cc1ccccc1,1546
ethynyl,C#CCC(C)CC(N)=O,C#CCC(C)[CH-]C(N)=O,1547
tert-butyl,CC(CC(N)=O)CC(C)(C)C,CC([CH-]C(N)=O)CC(C)(C)C,1548
vinyl,C=CCC(C)CC(N)=O,C=CCC(C)[CH-]C(N)=O,1556
methoxy,COCC(C)CC(N)=O,COCC(C)[CH-]C(N)=O,1556
isopropyl,CC(C)CC(C)CC(N)=O,CC(C)CC(C)[CH-]C(N)=O,1563
methyl,CCC(C)CC(N)=O,CCC(C)[CH-]C(N)=O,1565

Proton affinity:

substituent,molecule,product,proton affinity (kJ/mol)
fluoro,OCCC(O)CF,OCCC([OH2+])CF,850
azido,[N-]=[N+]=NCC(O)CCO,[N-]=[N+]=NCC([OH2+])CCO,868
ethynyl,C#CCC(O)CCO,C#CCC([OH2+])CCO,869
mercapto,OCCC(O)CS,OCCC([OH2+])CS,873
tert-butyl,CC(C)(C)CC(O)CCO,CC(C)(C)CC([OH2+])CCO,883
methylthio,CSCC(O)CCO,CSCC([OH2+])CCO,886
formyl,O=CCC(O)CCO,O=CCC([OH2+])CCO,886
phenyl,OCCC(O)Cc1ccccc1,OCCC([OH2+])Cc1ccccc1,889
cyclopropyl,OCCC(O)CC1CC1,OCCC([OH2+])CC1CC1,889
methoxy,COCC(O)CCO,COCC([OH2+])CCO,891
carboxy,O=C(O)CC(O)CCO,O=C(O)CC([OH2+])CCO,893
benzyl,OCCC(O)CCc1ccccc1,OCCC([OH2+])CCc1ccccc1,901